**Weakest bonds (computed, isolated molecules, 298.15 K, from a machine-learned potential, ±0.5 kcal/mol)**

molecule: weakest bond, bond dissociation enthalpy (kcal/mol)
C=C(C)N(C(=O)O)[N+](=O)[O-]: N-N, 30.4
CC(=O)CC=CCO[N+](=O)[O-]: N-O, 42.0
CC(CC#N)OO: O-O, 46.0